Reaction thermochemistry, computed (gas phase, 298.15 K, ±4 kJ/mol)

reaction	type	reaction enthalpy (kJ/mol)	Gibbs energy of reaction (kJ/mol)
CC(=O)NCNC(=O)c1cccc(C=NO)c1 + water, O → CC(=O)NCNC(=O)c1cccc(C=O)c1 + hydroxylamine, NO	reverse of the oxime formation	52.6	47.2
CC(=O)NCNC(=O)c1cccc(C(O)C#N)c1 → CC(=O)NCNC(=O)c1cccc(C=O)c1 + hydrogen cyanide, C#N	reverse of the addition of hydrogen cyanide to the carbonyl group	32.5	-13.5
ethane, CC + NCc1cccc(C(=O)NCNC=O)c1 → CC(=O)NCNC(=O)c1cccc(CN)c1 + methane, C	reverse of the exchange of groups with methane	-39.0	-37.3
acetic acid, CC(=O)O + NCNC(=O)c1cccc(CN)c1 → CC(=O)NCNC(=O)c1cccc(CN)c1 + water, O	reverse of the hydrolysis of the C(=O)-N bond	-29.1	-21.1
acetic acid, CC(=O)O + NCNC(=O)c1cccc(Cl)c1 → CC(=O)NCNC(=O)c1cccc(Cl)c1 + water, O	reverse of the hydrolysis of the C(=O)-N bond	-27.2	-19.2
CC(=O)NCNC(=O)c1ccc(Cl)c(Cl)c1 + hydrogen chloride, Cl → CC(=O)NCNC(=O)c1cccc(Cl)c1 + chlorine, ClCl	reverse of the chlorination of the aromatic ring	113.4	110.5
ethane, CC + O=CNCNC(=O)c1cccc(F)c1 → CC(=O)NCNC(=O)c1cccc(F)c1 + methane, C	reverse of the exchange of groups with methane	-40.0	-38.6
CC(=O)NCNC(=O)c1cc(N(C)C)ccc1[N+](=O)[O-] + water, O → CC(=O)NCNC(=O)c1cccc(N(C)C)c1 + nitric acid, O[N+](=O)[O-]	reverse of the nitration of the aromatic ring with nitric acid	113.7	106.8
CC(=O)NC(Cl)NC(=O)c1cccc(N(C)C)c1 + hydrogen chloride, Cl → CC(=O)NCNC(=O)c1cccc(N(C)C)c1 + chlorine, ClCl	reverse of the chlorination of a saturated carbon	115.7	112.6
O=C(CCl)NCNC(=O)c1cccc(O)c1 + hydrogen chloride, Cl → CC(=O)NCNC(=O)c1cccc(O)c1 + chlorine, ClCl	reverse of the chlorination of a saturated carbon	108.1	102.1
CC(=O)NC(Cl)NC(=O)c1cccc(O)c1 + hydrogen chloride, Cl → CC(=O)NCNC(=O)c1cccc(O)c1 + chlorine, ClCl	reverse of the chlorination of a saturated carbon	115.0	112.1